## Enthalpies of isomers, computed (gas phase, 298.15 K)

### C9H10OS (±0.02 eV)

isomer                       enthalpy above the lowest of these (eV)
Cc1ccc([C@@H]2O[C@@H]2S)cc1  0.000
C=CCO/C=C/c1cccs1            0.701
C#C/C=C\S[C@@H](C=C)C(C)=O   1.925
C=C[C@@H](C=O)S/C=C\C#CC     2.040

### C6H7NO2S (±0.009 eV)

isomer             enthalpy above the lowest of these (eV)
OC/C(=N/O)c1cccs1  0.000
OC/C(=N\O)c1cccs1  0.039

### C5H7F5O2 (±0.01 eV)

isomer                           enthalpy above the lowest of these (eV)
O[C@H](CC(F)F)[C@H](O)C(F)(F)F   0.000
O[C@@H](CC(F)F)[C@H](O)C(F)(F)F  0.093